**Calculated conformers (isolated molecules, atoms numbered as in the SMILES, hydrogens last, from a machine-learned potential, ±0.1 kcal/mol)**

CC(=O)/C=C\CS

conformer: shape | relative energy (kcal/mol)
1: C1-C2-C4-C5 -164°; C4-C5-C6-S7 -94°; C5-C6-S7-H15 71° | 0.00
2: C1-C2-C4-C5 177°; C4-C5-C6-S7 -117°; C5-C6-S7-H15 -68° | 1.62
3: C1-C2-C4-C5 6°; C4-C5-C6-S7 -109°; C5-C6-S7-H15 56° | 2.93
4: C1-C2-C4-C5 -11°; C4-C5-C6-S7 97°; C5-C6-S7-H15 56° | 3.62

CC(=O)/C=C/C[N+](=O)[O-]

1: C1-C2-C4-C5 1°; C4-C5-C6-N7 124°; C5-C6-N7-O8 -133° | 0.00
2: C1-C2-C4-C5 178°; C4-C5-C6-N7 -1°; C5-C6-N7-O8 88° | 0.41
3: C1-C2-C4-C5 175°; C4-C5-C6-N7 121°; C5-C6-N7-O8 68° | 0.75
4: C1-C2-C4-C5 0°; C4-C5-C6-N7 0°; C5-C6-N7-O8 -89° | 1.35

CC(=O)/C=C\C[N+](=O)[O-]

1: C1-C2-C4-C5 -179°; C4-C5-C6-N7 178°; C5-C6-N7-O8 -151° | 0.00
2: C1-C2-C4-C5 175°; C4-C5-C6-N7 -174°; C5-C6-N7-O8 29° | 0.04

CC(=O)C/C=C\Br

1: C1-C2-C4-C5 -175°; C2-C4-C5-C6 171° | 0.00
2: C1-C2-C4-C5 -170°; C2-C4-C5-C6 159° | 0.02
3: C1-C2-C4-C5 87°; C2-C4-C5-C6 -106° | 0.18

CC(=O)C/C=C/C=O

1: C1-C2-C4-C5 -166°; C2-C4-C5-C6 132°; C5-C6-C7-O8 -179° | 0.00
2: C1-C2-C4-C5 -175°; C2-C4-C5-C6 131°; C5-C6-C7-O8 -179° | 0.07
3: C1-C2-C4-C5 46°; C2-C4-C5-C6 113°; C5-C6-C7-O8 -180° | 1.19
4: C1-C2-C4-C5 83°; C2-C4-C5-C6 12°; C5-C6-C7-O8 180° | 1.54

CC(=O)C/C=C\C=O

1: C1-C2-C4-C5 178°; C2-C4-C5-C6 -178°; C5-C6-C7-O8 -1° | 0.00
2: C1-C2-C4-C5 -158°; C2-C4-C5-C6 71°; C5-C6-C7-O8 -5° | 0.44
3: C1-C2-C4-C5 -93°; C2-C4-C5-C6 106°; C5-C6-C7-O8 -17° | 0.77
4: C1-C2-C4-C5 -176°; C2-C4-C5-C6 141°; C5-C6-C7-O8 178° | 0.89
5: C1-C2-C4-C5 -94°; C2-C4-C5-C6 116°; C5-C6-C7-O8 -179° | 1.21